Computed tautomeric equilibria (isolated molecules, 298.15 K, ±0.018 eV):

tautomer A           tautomer B               ΔH (A to B) (eV)  ΔG (A to B) (eV)  B at equilibrium (%)
NC(=O)c1c[nH]c(N)n1  N=C(O)c1cnc(N)[nH]1      0.597             0.614             <1
NC(=O)c1c[nH]c(N)n1  N=c1[nH]cc(C(N)=O)[nH]1  0.537             0.530             <1
NC(=O)c1c[nH]c(N)n1  N=C(O)c1c[nH]c(=N)[nH]1  1.094             1.099             <1
NC(=O)c1c[nH]c(N)n1  N=C(O)C1C=NC(N)=N1       1.080             1.104             <1